**Tautomers, computed (gas phase, 298.15 K, ±1.5 kJ/mol)**

tautomer A,tautomer B,ΔH (A to B) (kJ/mol),ΔG (A to B) (kJ/mol)
N=C(O)CC#CCF,NC(=O)CC#CCF,-50.9,-52.6
NC(O)=CC#CCF,NC(=O)CC#CCF,-62.3,-64.1
CN(CN)C(O)=CC#N,CN(CN)C(=O)CC#N,-52.2,-53.0